Reaction energies, computed (gas phase, 298.15 K, ±0.8 kcal/mol):

| reaction | ΔH (kcal/mol) |
| --- | --- |
| O=C1CC(c2ccnc(Cl)c2)C(=O)O1 + Cl ⇌ O=C1CC(c2ccncc2)C(=O)O1 + ClCl | 30.4 |
| O=C1OC(=O)C(c2ccncc2)C1Cl + Cl ⇌ O=C1CC(c2ccncc2)C(=O)O1 + ClCl | 23.9 |
| O=C1CC(Cl)(c2ccncc2)C(=O)O1 + Cl ⇌ O=C1CC(c2ccncc2)C(=O)O1 + ClCl | 24.5 |
| O=C1CC(c2ccnc([N+](=O)[O-])c2)C(=O)O1 + O ⇌ O=C1CC(c2ccncc2)C(=O)O1 + O[N+](=O)[O-] | 27.7 |
| ClCCCC1=CC2C=CCC1C2 ⇌ C=CCC1=CC2C=CCC1C2 + Cl | 15.5 |
| C=CCC1=CC2CC1CCC2Br ⇌ C=CCC1=CC2C=CCC1C2 + Br | 19.4 |
| BrCC(Br)CC1=CC2C=CCC1C2 ⇌ C=CCC1=CC2C=CCC1C2 + BrBr | 30.2 |
| CC(O)CC1=CC2C=CCC1C2 ⇌ C=CCC1=CC2C=CCC1C2 + O | 14.1 |